**Proton affinities of CCC(CN)CC(N)=O (calculated, gas phase, 298.15 K, from a machine-learned potential, ±0.5 kcal/mol)**

ion formed: atom, proton affinity (kcal/mol)
CCC(C[NH3+])CC(N)=O: N, 237.3